A distorted molecule: calculated forces (eV/Å, ±0.009) and positions (Å); atoms in the order of the SMILES, hydrogens last

**O=C1OCC[C@H]1CO**

Energy above the relaxed shape: 0.472 eV

atom Fx Fy Fz x y z
O1 1.848 5.119 9.509 -0.511 1.091 1.900
C2 -1.264 -4.768 -8.470 -0.695 0.572 0.942
O3 -0.599 -0.138 -0.728 -1.831 0.743 0.235
C4 -0.075 0.113 0.097 -1.788 -0.055 -0.963
C5 0.072 -0.057 -0.023 -0.311 -0.336 -1.207
C6 0.002 -0.198 -0.305 0.237 -0.376 0.213
C7 -0.063 -0.012 -0.087 1.688 0.041 0.392
O8 -0.044 0.047 0.093 2.100 -0.050 1.734
H9 0.009 -0.024 -0.018 -2.270 0.517 -1.750
H10 -0.003 -0.028 -0.023 -2.352 -0.970 -0.783
H11 -0.002 0.000 -0.027 -0.149 -1.254 -1.764
H12 -0.007 -0.006 0.003 0.143 0.491 -1.757
H13 0.004 -0.012 -0.014 0.098 -1.365 0.658
H14 0.014 0.004 0.002 1.816 1.058 0.003
H15 0.015 0.009 0.007 2.334 -0.620 -0.184
H16 0.092 -0.050 -0.015 1.473 0.473 2.248